Electron affinities of radicals (computed, gas phase, 298.15 K, ±0.02 eV)

radical,anion,electron affinity (eV)
c1scc2c1[N]CN2,c1scc2c1[N-]CN2,1.277